Computed reaction enthalpies from bond strengths (isolated molecules, 298.15 K, bond dissociation enthalpies in kcal/mol, from a machine-learned potential, ±0.5 kcal/mol)

CO[SiH2]c1ccc(C#N)cc1 + O -> N#Cc1ccc([SiH2]OCO)cc1 + [H][H]; broken C-H in CO[SiH2]c1ccc(C#N)cc1 97.1, O-H in O 118.6; formed C-O in N#Cc1ccc([SiH2]OCO)cc1 99.0, H-H in [H][H] 104.1; ΔH 215.7 - 203.1 = 12.6 kcal/mol